# Electron affinities of radicals, calculated (isolated molecules, 298.15 K, ±0.5 kcal/mol)

radical: anion; electron affinity (kcal/mol)
- [C]#CCC=CC(=O)CCN: [C-]#CCC=CC(=O)CCN; 74.9
- C#CCC=CC(=O)[CH]CN: C#CCC=CC(=O)[CH-]CN; 50.1
- C#CCC=CC(=O)CC[NH]: C#CCC=CC(=O)CC[NH-]; 28.2
- [C]#CCC=CC(=O)CF: [C-]#CCC=CC(=O)CF; 77.1
- C#CCC=CC(=O)[CH]F: C#CCC=CC(=O)[CH-]F; 47.7
- [C]#CCC=CC(=O)CN(C)C: [C-]#CCC=CC(=O)CN(C)C; 74.3
- C#CCC=CC(=O)[CH]N(C)C: C#CCC=CC(=O)[CH-]N(C)C; 31.2
- [C]#CCC=CC(=O)COC(C)=O: [C-]#CCC=CC(=O)COC(C)=O; 80.2
- C#CCC=CC(=O)[CH]OC(C)=O: C#CCC=CC(=O)[CH-]OC(C)=O; 51.2
- C#CCC=CC(=O)COC([CH2])=O: C#CCC=CC(=O)COC([CH2-])=O; 49.9